## Geometry of CO[N@]1C[C@@H]1c1ccc(C#N)cc1, C10H10N2O, calculated (gas phase, Å, at the energy minimum)

Rotational constants (GHz): 1.950, 0.431, 0.409

23
CO[N@]1C[C@@H]1c1ccc(C#N)cc1
C 2.658 -0.029 0.299
H -2.536 -1.206 -2.351
H -1.239 -0.212 -3.069
C -1.559 -0.100 0.993
C 0.516 1.062 0.113
C 1.884 1.058 -0.112
H -1.844 -0.887 1.678
N 5.215 -0.034 -0.128
C -0.104 -0.018 0.746
O -1.939 0.486 -1.324
H -0.067 1.908 -0.215
N -2.560 -0.020 -0.143
H -0.886 -1.266 -1.678
H 2.359 1.893 -0.606
C -1.637 -0.626 -2.147
H -2.095 1.978 0.505
C 4.072 -0.032 0.064
C -2.494 1.038 0.859
H 2.654 -1.949 1.262
C 2.054 -1.111 0.941
H 0.216 -1.938 1.649
H -3.353 1.103 1.509
C 0.685 -1.097 1.156